# Conformers (calculated, gas phase, atoms numbered as in the SMILES, hydrogens last, from a machine-learned potential, ±0.4 kJ/mol)

## COCC(=O)/C=C(\O)c1ccc([N+](=O)[O-])cc1

{"conformer": "1", "shape": "C1-O2-C3-C4 179°; O2-C3-C4-O5 179°; C3-C4-C6-C7 -179°; C6-C7-O8-H24 0°; C6-C7-C9-C10 168°; hydrogen bond O8-H···O5 1.62 Å", "relative_energy_kj_per_mol": 0.00}
{"conformer": "2", "shape": "C1-O2-C3-C4 78°; O2-C3-C4-O5 -162°; C3-C4-C6-C7 179°; C6-C7-O8-H24 -1°; C6-C7-C9-C10 17°; hydrogen bond O8-H···O5 1.63 Å", "relative_energy_kj_per_mol": 1.25}
{"conformer": "3", "shape": "C1-O2-C3-C4 -78°; O2-C3-C4-O5 161°; C3-C4-C6-C7 -179°; C6-C7-O8-H24 1°; C6-C7-C9-C10 17°; hydrogen bond O8-H···O5 1.63 Å", "relative_energy_kj_per_mol": 1.29}
{"conformer": "4", "shape": "C1-O2-C3-C4 -75°; O2-C3-C4-O5 1°; C3-C4-C6-C7 180°; C6-C7-O8-H24 0°; C6-C7-C9-C10 18°; hydrogen bond O8-H···O5 1.64 Å", "relative_energy_kj_per_mol": 7.81}

## NCC(=O)/C=C(/O)Cc1ccccc1

{"conformer": "1", "shape": "H15-N1-C2-C3 55°; N1-C2-C3-O4 -2°; C2-C3-C5-C6 176°; C5-C6-O7-H20 169°; C5-C6-C8-C9 -141°", "relative_energy_kj_per_mol": 0.00}
{"conformer": "2", "shape": "H15-N1-C2-C3 -21°; N1-C2-C3-O4 11°; C2-C3-C5-C6 175°; C5-C6-O7-H20 168°; C5-C6-C8-C9 -138°; hydrogen bond N1-H···O4 2.15 Å", "relative_energy_kj_per_mol": 2.57}

## NCC(=O)/C=C(\O)Cc1ccccc1

{"conformer": "1", "shape": "H15-N1-C2-C3 58°; N1-C2-C3-O4 2°; C2-C3-C5-C6 -180°; C5-C6-O7-H20 0°; C5-C6-C8-C9 2°; hydrogen bond O7-H···O4 1.66 Å", "relative_energy_kj_per_mol": 0.00}
{"conformer": "2", "shape": "H15-N1-C2-C3 -62°; N1-C2-C3-O4 -2°; C2-C3-C5-C6 178°; C5-C6-O7-H20 -1°; C5-C6-C8-C9 105°; hydrogen bond O7-H···O4 1.66 Å", "relative_energy_kj_per_mol": 3.55}
{"conformer": "3", "shape": "H15-N1-C2-C3 148°; N1-C2-C3-O4 -16°; C2-C3-C5-C6 178°; C5-C6-O7-H20 0°; C5-C6-C8-C9 -2°; hydrogen bond O7-H···O4 1.67 Å", "relative_energy_kj_per_mol": 3.67}
{"conformer": "4", "shape": "H15-N1-C2-C3 -167°; N1-C2-C3-O4 -163°; C2-C3-C5-C6 -180°; C5-C6-O7-H20 -1°; C5-C6-C8-C9 1°; hydrogen bond O7-H···O4 1.63 Å", "relative_energy_kj_per_mol": 7.41}

## C[C@@]1(C(=O)N2CC[C@@H]2C(=O)O)CCCCS1

{"conformer": "1", "shape": "C1-C2-C3-O4 -1°; C2-C3-N5-C6 11°; C7-C8-C9-O10 22°; C8-C9-O11-H25 3°; C1 on C2 axial; C3 on C2 equatorial; hydrogen bond O11-H···O4 1.71 Å", "relative_energy_kj_per_mol": 0.00}
{"conformer": "2", "shape": "C1-C2-C3-O4 102°; C2-C3-N5-C6 7°; C7-C8-C9-O10 22°; C8-C9-O11-H25 4°; C1 on C2 axial; C3 on C2 equatorial; hydrogen bond O11-H···O4 1.72 Å", "relative_energy_kj_per_mol": 0.47}
{"conformer": "3", "shape": "C1-C2-C3-O4 111°; C2-C3-N5-C6 -17°; C7-C8-C9-O10 105°; C8-C9-O11-H25 178°; C1 on C2 equatorial; C3 on C2 axial", "relative_energy_kj_per_mol": 3.92}
{"conformer": "4", "shape": "C1-C2-C3-O4 22°; C2-C3-N5-C6 -23°; C7-C8-C9-O10 -64°; C8-C9-O11-H25 -178°; C1 on C2 axial; C3 on C2 equatorial", "relative_energy_kj_per_mol": 11.36}

## NCc1nc(C(N)=O)c[nH]1

{"conformer": "1", "shape": "H11-N1-C2-C3 78°; N1-C2-C3-N4 -155°; N4-C5-C6-N7 0°; C5-C6-N7-H15 180°", "relative_energy_kj_per_mol": 0.00}
{"conformer": "2", "shape": "H11-N1-C2-C3 -59°; N1-C2-C3-N4 0°; N4-C5-C6-N7 -1°; C5-C6-N7-H15 2°", "relative_energy_kj_per_mol": 10.19}
{"conformer": "3", "shape": "H11-N1-C2-C3 165°; N1-C2-C3-N4 155°; N4-C5-C6-N7 161°; C5-C6-N7-H15 -172°", "relative_energy_kj_per_mol": 30.12}

## COc1ccnc(Br)c1

{"conformer": "1", "shape": "C1-O2-C3-C4 -179°", "relative_energy_kj_per_mol": 0.00}
{"conformer": "2", "shape": "C1-O2-C3-C4 0°", "relative_energy_kj_per_mol": 1.83}